## Computed deprotonation enthalpies (isolated molecules, 298.15 K, machine-learned potential, ±0.6 kcal/mol)

### COC(=O)c1cccnc1NC(C)=O

| ion formed | atom | deprotonation enthalpy (kcal/mol) |
| --- | --- | --- |
| COC(=O)c1cccnc1[N-]C(C)=O | N | 347.2 |
| [CH2-]C(=O)Nc1ncccc1C(=O)OC | C | 365.5 |

### COC(=O)c1cccnc1OC(C)=O

| ion formed | atom | deprotonation enthalpy (kcal/mol) |
| --- | --- | --- |
| [CH2-]C(=O)Oc1ncccc1C(=O)OC | C | 357.0 |

### COC(=O)c1cccnc1S

| ion formed | atom | deprotonation enthalpy (kcal/mol) |
| --- | --- | --- |
| COC(=O)c1cccnc1[S-] | S | 338.4 |

### COC(=O)c1ncccc1C(C)=O

| ion formed | atom | deprotonation enthalpy (kcal/mol) |
| --- | --- | --- |
| [CH2-]C(=O)c1cccnc1C(=O)OC | C | 354.5 |